Bond strengths, computed (isolated molecules, 298.15 K, ±0.5 kcal/mol)

O=Cc1ccc(-c2ccc(C(F)(F)F)cc2)o1

| bond | radicals formed | bond dissociation enthalpy (kcal/mol) |
| --- | --- | --- |
| C-C | formyl radical, [CH]=O + FC(F)(F)c1ccc(-c2cc[c]o2)cc1 | 106.4 |
| C-C | O=Cc1cc[c]o1 + FC(F)(F)c1cc[c]cc1 | 127.8 |
| C-C | O=Cc1ccc(-c2cc[c]cc2)o1 + F[C](F)F | 110.4 |
| C-F | O=Cc1ccc(-c2ccc([C](F)F)cc2)o1 + fluorine atom, [F] | 116.8 |
| C-H | O=[C]c1ccc(-c2ccc(C(F)(F)F)cc2)o1 + hydrogen atom, [H] | 91.2 |
| C-H | O=Cc1[c]cc(-c2ccc(C(F)(F)F)cc2)o1 + hydrogen atom, [H] | 120.6 |
| C-H | O=Cc1c[c]c(-c2ccc(C(F)(F)F)cc2)o1 + hydrogen atom, [H] | 119.8 |
| C-H | O=Cc1ccc(-c2[c]cc(C(F)(F)F)cc2)o1 + hydrogen atom, [H] | 113.4 |
| C-H | O=Cc1ccc(-c2c[c]c(C(F)(F)F)cc2)o1 + hydrogen atom, [H] | 114.4 |

O=Cc1ccc(-c2ccc(Cl)cc2)o1

| bond | radicals formed | bond dissociation enthalpy (kcal/mol) |
| --- | --- | --- |
| C-C | formyl radical, [CH]=O + Clc1ccc(-c2cc[c]o2)cc1 | 106.8 |
| C-C | O=Cc1cc[c]o1 + Clc1cc[c]cc1 | 128.3 |
| C-Cl | O=Cc1ccc(-c2cc[c]cc2)o1 + chlorine atom, [Cl] | 97.1 |
| C-H | O=[C]c1ccc(-c2ccc(Cl)cc2)o1 + hydrogen atom, [H] | 91.1 |
| C-H | O=Cc1[c]cc(-c2ccc(Cl)cc2)o1 + hydrogen atom, [H] | 120.5 |
| C-H | O=Cc1c[c]c(-c2ccc(Cl)cc2)o1 + hydrogen atom, [H] | 119.7 |
| C-H | O=Cc1ccc(-c2[c]cc(Cl)cc2)o1 + hydrogen atom, [H] | 114.1 |
| C-H | O=Cc1ccc(-c2c[c]c(Cl)cc2)o1 + hydrogen atom, [H] | 114.7 |

O=Cc1ccc(C(=O)O)o1

| bond | radicals formed | bond dissociation enthalpy (kcal/mol) |
| --- | --- | --- |
| C-C | formyl radical, [CH]=O + O=C(O)c1cc[c]o1 | 105.2 |
| C-C | O=Cc1cc[c]o1 + O=[C]O | 111.5 |
| C-O | O=[C]c1ccc(C=O)o1 + hydroxyl radical, [OH] | 109.2 |
| C-H | O=[C]c1ccc(C(=O)O)o1 + hydrogen atom, [H] | 92.1 |
| C-H | O=Cc1[c]cc(C(=O)O)o1 + hydrogen atom, [H] | 121.5 |
| C-H | O=Cc1c[c]c(C(=O)O)o1 + hydrogen atom, [H] | 121.1 |
| O-H | [O]C(=O)c1ccc(C=O)o1 + hydrogen atom, [H] | 111.2 |

O=Cc1ccc(C2CC2)o1

| bond | radicals formed | bond dissociation enthalpy (kcal/mol) |
| --- | --- | --- |
| C-C | formyl radical, [CH]=O + [c]1ccc(C2CC2)o1 | 107.4 |
| C-C | O=Cc1cc[c]o1 + [CH]1CC1 | 122.6 |
| C-H | O=[C]c1ccc(C2CC2)o1 + hydrogen atom, [H] | 91.0 |
| C-H | O=Cc1[c]cc(C2CC2)o1 + hydrogen atom, [H] | 120.8 |
| C-H | O=Cc1c[c]c(C2CC2)o1 + hydrogen atom, [H] | 120.2 |
| C-H | O=Cc1ccc([C]2CC2)o1 + hydrogen atom, [H] | 95.2 |
| C-H | O=Cc1ccc(C2[CH]C2)o1 + hydrogen atom, [H] | 108.9 |